Heats of reaction, calculated (isolated molecules, 298.15 K, from a machine-learned potential, ±3 kJ/mol)

| reaction | heat of reaction (kJ/mol) |
| --- | --- |
| ethane (CC) + Nc1ncc(OC=O)cn1 → CC(=O)Oc1cnc(N)nc1 + methane (C) | -44 |
| CC(=O)Oc1cnc(N)nc1[N+](=O)[O-] + water (O) → CC(=O)Oc1cnc(N)nc1 + nitric acid (O[N+](=O)[O-]) | 105 |
| COC(=O)C(C)C(Cl)C(C)C + hydrogen chloride (Cl) → COC(=O)C(C)CC(C)C + chlorine (ClCl) | 126 |
| isobutane (CC(C)C) + COC(=O)C(C)C → COC(=O)C(C)CC(C)C + methane (C) | -11 |
| CC(CC(=O)O)CS(C)(=O)=O + methanol (CO) → COC(=O)CC(C)CS(C)(=O)=O + water (O) | -23 |
| CCCC(=O)OC + CCS(C)(=O)=O → COC(=O)CC(C)CS(C)(=O)=O + methane (C) | -21 |